## Conformers (computed, gas phase, atoms numbered as in the SMILES, hydrogens last, from a machine-learned potential, ±0.4 kJ/mol)

### CC(=O)Nc1ccncc1F

{"conformer": "1", "shape": "C1-C2-N4-C5 -177°; C2-N4-C5-C6 -1°", "energy_above_the_lowest_kj_per_mol": 0.00}
{"conformer": "2", "shape": "C1-C2-N4-C5 1°; C2-N4-C5-C6 -1°", "energy_above_the_lowest_kj_per_mol": 17.69}
{"conformer": "3", "shape": "C1-C2-N4-C5 175°; C2-N4-C5-C6 -125°", "energy_above_the_lowest_kj_per_mol": 22.23}
{"conformer": "4", "shape": "C1-C2-N4-C5 2°; C2-N4-C5-C6 128°", "energy_above_the_lowest_kj_per_mol": 22.76}

### NC[C@@H](CC(F)(F)F)c1ccc([N+](=O)[O-])cc1

{"conformer": "1", "shape": "H18-N1-C2-C3 -168°; N1-C2-C3-C4 62°; C2-C3-C4-C5 -167°; C3-C4-C5-F6 -67°; C2-C3-C9-C10 -63°", "energy_above_the_lowest_kj_per_mol": 0.00}
{"conformer": "2", "shape": "H18-N1-C2-C3 -174°; N1-C2-C3-C4 175°; C2-C3-C4-C5 -170°; C3-C4-C5-F6 173°; C2-C3-C9-C10 116°", "energy_above_the_lowest_kj_per_mol": 1.14}
{"conformer": "3", "shape": "H18-N1-C2-C3 -153°; N1-C2-C3-C4 -49°; C2-C3-C4-C5 -62°; C3-C4-C5-F6 -170°; C2-C3-C9-C10 120°", "energy_above_the_lowest_kj_per_mol": 1.33}
{"conformer": "4", "shape": "H18-N1-C2-C3 -170°; N1-C2-C3-C4 179°; C2-C3-C4-C5 -67°; C3-C4-C5-F6 -49°; C2-C3-C9-C10 -63°", "energy_above_the_lowest_kj_per_mol": 2.65}
{"conformer": "5", "shape": "H18-N1-C2-C3 -89°; N1-C2-C3-C4 60°; C2-C3-C4-C5 -172°; C3-C4-C5-F6 172°; C2-C3-C9-C10 115°", "energy_above_the_lowest_kj_per_mol": 4.90}

### CCc1cccc(C(C)(C)C)c1

{"conformer": "1", "shape": "C1-C2-C3-C4 90°; C6-C7-C8-C9 1°", "energy_above_the_lowest_kj_per_mol": 0.00}
{"conformer": "2", "shape": "C1-C2-C3-C4 -90°; C6-C7-C8-C9 178°", "energy_above_the_lowest_kj_per_mol": 0.17}
{"conformer": "3", "shape": "C1-C2-C3-C4 -99°; C6-C7-C8-C9 -178°", "energy_above_the_lowest_kj_per_mol": 0.20}
{"conformer": "4", "shape": "C1-C2-C3-C4 -22°; C6-C7-C8-C9 -180°", "energy_above_the_lowest_kj_per_mol": 3.84}

### CC(=O)Nc1ccc2ccc(C(C)C)nc2c1

{"conformer": "1", "shape": "C1-C2-N4-C5 177°; C2-N4-C5-C6 2°; C10-C11-C12-C13 118°", "energy_above_the_lowest_kj_per_mol": 0.00}
{"conformer": "2", "shape": "C1-C2-N4-C5 177°; C2-N4-C5-C6 2°; C10-C11-C12-C13 63°", "energy_above_the_lowest_kj_per_mol": 1.49}
{"conformer": "3", "shape": "C1-C2-N4-C5 -178°; C2-N4-C5-C6 179°; C10-C11-C12-C13 -119°", "energy_above_the_lowest_kj_per_mol": 2.26}
{"conformer": "4", "shape": "C1-C2-N4-C5 177°; C2-N4-C5-C6 -178°; C10-C11-C12-C13 62°", "energy_above_the_lowest_kj_per_mol": 4.19}
{"conformer": "5", "shape": "C1-C2-N4-C5 0°; C2-N4-C5-C6 141°; C10-C11-C12-C13 108°", "energy_above_the_lowest_kj_per_mol": 9.62}